Relaxed molecules: calculated positions (Å); atoms in the order of the SMILES, hydrogens last

NC/N=C/B(O)O

Double bond: N3=C4

| atom | x (Å) | y (Å) | z (Å) |
| --- | --- | --- | --- |
| N1 | -1.490 | 1.419 | -1.777 |
| C2 | -0.175 | 1.333 | -1.193 |
| N3 | -0.136 | 0.513 | 0.018 |
| C4 | 0.709 | -0.445 | 0.064 |
| B5 | 0.722 | -1.322 | 1.374 |
| O6 | 1.605 | -2.345 | 1.486 |
| O7 | -0.154 | -1.031 | 2.366 |
| H8 | -1.828 | 0.496 | -2.013 |
| H9 | -2.142 | 1.811 | -1.111 |
| H10 | 0.521 | 0.945 | -1.943 |
| H11 | 0.144 | 2.335 | -0.913 |
| H12 | 1.383 | -0.635 | -0.779 |
| H13 | 1.524 | -2.802 | 2.326 |
| H14 | -0.683 | -0.271 | 2.095 |

C[S@](=O)[C@@H]1N[C@H]1C1CCC1

Double bond: S2=O3

| atom | x (Å) | y (Å) | z (Å) |
| --- | --- | --- | --- |
| C1 | -2.808 | 1.542 | -1.230 |
| S2 | -1.256 | 1.954 | -2.033 |
| O3 | -1.087 | 1.014 | -3.170 |
| C4 | -0.192 | 1.305 | -0.733 |
| N5 | 1.045 | 0.687 | -1.198 |
| C6 | -0.026 | -0.157 | -0.638 |
| C7 | 0.261 | -0.828 | 0.670 |
| C8 | 1.321 | -1.954 | 0.686 |
| C9 | 1.784 | -1.433 | 2.064 |
| C10 | 1.104 | -0.087 | 1.731 |
| H11 | -2.867 | 2.072 | -0.280 |
| H12 | -2.843 | 0.465 | -1.082 |
| H13 | -3.610 | 1.866 | -1.889 |
| H14 | -0.112 | 1.948 | 0.136 |
| H15 | 0.991 | 0.615 | -2.214 |
| H16 | -0.582 | -0.733 | -1.370 |
| H17 | -0.675 | -1.184 | 1.108 |
| H18 | 2.075 | -1.765 | -0.078 |
| H19 | 0.976 | -2.984 | 0.612 |
| H20 | 1.271 | -1.948 | 2.874 |
| H21 | 2.851 | -1.421 | 2.267 |
| H22 | 1.801 | 0.594 | 1.245 |
| H23 | 0.576 | 0.431 | 2.528 |

C[S@](=O)CC(=O)/C=C/S

Double bonds: S2=O3, C5=O6, C7=C8

| atom | x (Å) | y (Å) | z (Å) |
| --- | --- | --- | --- |
| C1 | 1.917 | 0.893 | -0.996 |
| S2 | 1.878 | -0.174 | 0.446 |
| O3 | 1.461 | -1.519 | -0.022 |
| C4 | 0.460 | 0.605 | 1.296 |
| C5 | -0.676 | 1.088 | 0.416 |
| O6 | -0.731 | 2.275 | 0.132 |
| C7 | -1.675 | 0.148 | -0.088 |
| C8 | -1.538 | -1.185 | -0.001 |
| S9 | -2.706 | -2.287 | -0.665 |
| H10 | 1.994 | 1.930 | -0.677 |
| H11 | 2.793 | 0.598 | -1.567 |
| H12 | 1.013 | 0.736 | -1.581 |
| H13 | 0.151 | -0.143 | 2.024 |
| H14 | 0.871 | 1.472 | 1.811 |
| H15 | -2.519 | 0.603 | -0.592 |
| H16 | -0.658 | -1.634 | 0.441 |
| H17 | -2.033 | -3.403 | -0.375 |